## Geometry, computed (gas phase, Å, at the energy minimum)

33
C15H17N
C -0.9360 0.5596 0.0839
H 0.9912 0.5237 2.9818
H -1.0557 -4.0290 -0.7883
C 3.8628 2.5287 0.7413
H -1.2744 0.2407 2.2422
C -2.9527 -3.0815 -1.1305
H 2.7730 2.1954 2.5352
H 5.0272 3.7152 -0.5559
H -4.4206 -4.1435 -2.0431
H 0.0811 -1.9524 -0.1089
N -3.6115 -4.2712 -1.4584
C 1.4799 1.0118 -0.4169
H -0.0107 0.9373 -1.8834
H 2.2536 1.2229 -1.1452
C -1.6025 -3.0946 -0.7698
H -3.0070 -4.9846 -1.8304
H -1.6668 1.3720 -0.0034
H 2.6646 0.1549 1.1210
C 1.9068 0.9427 1.0181
C 0.7602 0.6186 1.9265
H -4.6904 -1.8435 -1.3619
C -1.6492 -0.7096 -0.3450
C 2.5795 2.2600 1.4606
H 4.6562 1.8015 0.8856
C 0.2200 0.8621 -0.8271
C 4.0793 3.5725 -0.0574
C -3.6422 -1.8712 -1.0926
C -0.5001 0.4680 1.5191
H 1.8801 3.0832 1.3034
C -0.9657 -1.9254 -0.3844
H 3.3088 4.3130 -0.2287
C -2.9927 -0.7041 -0.7046
H -3.5460 0.2266 -0.6829

Structure: C=CC[C@@H]1C=C[C@@H](c2ccc(N)cc2)C=C1

33
C15H15NO2
C -0.7974 -1.0515 -0.1739
H 3.4685 -1.2146 2.0450
H 1.2112 1.3831 2.9468
C -1.5538 0.1182 -0.2721
C -1.2645 -2.2443 -0.7053
H 2.4868 -0.1789 -0.6642
H -3.3852 0.9765 -0.9881
H -1.8690 2.1081 0.3575
H 0.1616 -1.0238 0.3265
H -1.0590 0.8371 2.4028
C 1.2287 2.3222 -0.3916
H -0.6965 -3.1585 -0.6360
O -4.0687 -3.4781 -2.4969
C -0.0316 2.0188 -0.6999
H 3.5595 1.1905 1.8807
H 2.8996 -2.2092 0.5955
N -2.9984 -3.5071 -1.9065
C 3.1159 1.2590 0.8854
H -4.2292 -1.1588 -1.9545
H -0.3955 2.1863 -1.7066
C -1.0139 1.4276 0.2754
C 0.8517 1.5530 1.9380
C -2.4977 -2.2495 -1.3407
C -0.4107 1.2501 1.6390
O -2.3145 -4.5091 -1.7551
C -3.2741 -1.1084 -1.4561
H 2.1600 3.1004 1.3382
C 1.8365 2.1220 0.9632
C 3.0891 -1.2385 1.0313
H 1.8744 2.7375 -1.1577
H 3.8337 1.7802 0.2459
C 2.8732 -0.1157 0.3477
C -2.7907 0.0753 -0.9137

Structure: C=CC[C@@H]1C=C[C@H](c2ccc([N+](=O)[O-])cc2)C=C1

33
C15H15NO2
C 3.2482 -0.3981 -1.7883
C -4.0653 0.6105 0.9739
C -1.7856 0.2419 0.2449
H 3.4143 -1.3225 -2.3487
H 2.5399 1.1259 0.4734
C -1.5791 -0.5955 1.3436
C -0.2782 -0.7918 -1.4338
H 1.1401 -2.2359 -1.9450
H 0.3263 2.0475 0.4735
O -4.6675 -1.2088 3.9567
C -3.8250 -0.2254 2.0506
C -2.5951 -0.8360 2.2547
C 4.5311 0.0355 -1.1534
C 1.7475 0.6020 -0.0467
C 0.5193 1.1204 -0.0532
H -3.1997 1.4902 -0.7751
C 5.1052 1.2226 -1.3426
C -0.6578 0.4870 -0.7405
H 2.5397 -1.3650 -0.0220
H 6.0328 1.4847 -0.8548
C 0.9520 -1.3040 -1.4236
H -2.4541 -1.4783 3.1094
H -1.0741 -1.3148 -1.9502
H 2.9040 0.3573 -2.4971
H 4.6593 1.9607 -1.9965
H -0.6111 -1.0584 1.4813
O -5.9826 0.0702 2.8058
H 5.0042 -0.6795 -0.4871
H -5.0360 1.0650 0.8552
C -3.0323 0.8387 0.0722
H -1.0428 1.1875 -1.4898
N -4.9068 -0.4732 3.0102
C 2.1291 -0.6606 -0.7570

Structure: C=CC[C@@H]1C=C[C@@H](c2ccc([N+](=O)[O-])cc2)C=C1